Heats of reaction, calculated (gas phase, 298.15 K, ±0.5 kcal/mol):

| reaction | ΔH (kcal/mol) | Gibbs energy of reaction (kcal/mol) |
| --- | --- | --- |
| CC(S)CC=O + methane (C) → ethane (CC) + O=CCCS | 4.5 | 3.5 |